**Tautomers, computed (isolated molecules, 298.15 K, machine-learned potential, ±1.7 kJ/mol)**

tautomer A: tautomer B | ΔH (A to B) (kJ/mol) | ΔG (A to B) (kJ/mol)
C=CCSC=CO: C=CCSCC=O | -22 | -23
CC(O)=CCSCCN: CC(=O)CCSCCN | -47 | -45
C=C(O)CCSCCN: CC(=O)CCSCCN | -47 | -52
CC(O)=CCSCS: CC(=O)CCSCS | -40 | -39
C=C(O)CCSCS: CC(=O)CCSCS | -56 | -55
C=C(O)CSC=C(O)O: CC(=O)CSCC(=O)O | -124 | -124
C=C(O)CSCC(=O)O: CC(=O)CSCC(=O)O | -43 | -44
CC(O)=CSC=C(O)O: CC(=O)CSCC(=O)O | -112 | -109
CC(=O)CSC=C(O)O: CC(=O)CSCC(=O)O | -69 | -66
CC(O)=CSC=C(C)O: CC(=O)CSCC(C)=O | -51 | -55
C=C(O)CSCC(=C)O: CC(=O)CSCC(C)=O | -93 | -97
CC(=O)CSC=C(C)O: CC(=O)CSCC(C)=O | -21 | -22
C=C(O)CSCC(C)=O: CC(=O)CSCC(C)=O | -39 | -45
C=C(O)CSCC(C)C: CC(=O)CSCC(C)C | -43 | -46
CC(O)=CSCC(C)C: CC(=O)CSCC(C)C | -24 | -26
CC(O)=CSCC(N)=O: CC(=O)CSCC(N)=O | -20 | -21
CC(=O)CSC=C(N)O: CC(=O)CSCC(N)=O | -95 | -91
C=C(O)CSC=C(N)O: CC(=O)CSCC(N)=O | -118 | -121
CC(=O)CSCC(=N)O: CC(=O)CSCC(N)=O | -47 | -46
CC(O)=CSCCC#N: CC(=O)CSCCC#N | -19 | -22
C=C(O)CSCCC#N: CC(=O)CSCCC#N | -42 | -47